Bonds broken and formed, calculated (gas phase, 298.15 K, bond dissociation enthalpies in kcal/mol, ±0.5 kcal/mol)

CC(C)C(N)C(=O)OCN + O (water) → NO (hydroxylamine) + COC(=O)C(N)C(C)C: ΔH 47.2 kcal/mol
  broken: N-C in CC(C)C(N)C(=O)OCN 91.6, O-H in O (water) 118.6
  formed: N-O in NO (hydroxylamine) 63.6, C-H in COC(=O)C(N)C(C)C 99.4